## Computed conformers of CC(=O)O/C=N/OC(=O)CF (gas phase, atoms numbered as in the SMILES, hydrogens last, ±0.1 kcal/mol)

| conformer | shape | energy above the lowest (kcal/mol) |
| --- | --- | --- |
| 1 | C1-C2-O4-C5 180°; C2-O4-C5-N6 180°; C5-N6-O7-C8 -179°; N6-O7-C8-O9 180°; O7-C8-C10-F11 180° | 0.00 |
| 2 | C1-C2-O4-C5 180°; C2-O4-C5-N6 -179°; C5-N6-O7-C8 180°; N6-O7-C8-O9 0°; O7-C8-C10-F11 0° | 0.54 |
| 3 | C1-C2-O4-C5 -180°; C2-O4-C5-N6 179°; C5-N6-O7-C8 -178°; N6-O7-C8-O9 0°; O7-C8-C10-F11 179° | 0.75 |

17
CC(=O)O/C=N/OC(=O)CF conformer 1, 0.00 kcal/mol
C 3.6418 0.2016 0.7453
C 2.3055 0.7898 1.0517
O 2.0594 1.6836 1.8040
O 1.3314 0.1364 0.3172
C 0.0582 0.5615 0.4973
N -0.8312 -0.0391 -0.1789
O -2.0818 0.5380 0.1414
C -3.1135 -0.0587 -0.5340
O -4.2193 0.3373 -0.3479
C -2.7356 -1.1890 -1.4701
F -3.8753 -1.6652 -2.0553
H 4.4011 0.7198 1.3183
H 3.8414 0.2910 -0.3203
H 3.6363 -0.8577 0.9925
H -0.1169 1.3705 1.1938
H -2.0534 -0.8309 -2.2378
H -2.2481 -1.9888 -0.9171

17
CC(=O)O/C=N/OC(=O)CF conformer 2, 0.54 kcal/mol
C -3.0460 2.4422 1.0807
C -2.4820 1.1343 0.6357
O -3.0776 0.1188 0.4318
O -1.1148 1.2493 0.4818
C -0.4572 0.1326 0.0855
N 0.8010 0.2463 -0.0389
O 1.2800 -1.0224 -0.4550
C 2.6217 -1.0223 -0.6276
O 3.3646 -0.1021 -0.4727
C 3.1109 -2.3873 -1.0624
F 2.1084 -3.3152 -1.1833
H -4.1177 2.3474 1.2069
H -2.8156 3.2059 0.3412
H -2.5764 2.7379 2.0162
H -1.0399 -0.7609 -0.0936
H 3.6096 -2.2715 -2.0229
H 3.8312 -2.7327 -0.3232

17
CC(=O)O/C=N/OC(=O)CF conformer 3, 0.75 kcal/mol
C -2.5291 2.4754 -1.9718
C -1.4462 1.4504 -1.9146
O -0.8685 0.9530 -2.8352
O -1.1802 1.1316 -0.5987
C -0.2092 0.2095 -0.3863
N 0.0406 -0.0604 0.8281
O 1.0721 -1.0290 0.8342
C 1.3997 -1.4238 2.1017
O 0.9097 -1.0408 3.1118
C 2.5083 -2.4466 1.9644
F 2.8955 -2.8760 3.2001
H -3.4238 2.0824 -1.4941
H -2.2207 3.3585 -1.4166
H -2.7308 2.7278 -3.0058
H 0.2740 -0.2219 -1.2526
H 2.1502 -3.2944 1.3815
H 3.3584 -1.9959 1.4539